Calculated interaction energies (isolated molecules, molecules kept rigid in the shapes that they have in contact, zero with the same shapes far apart, from a machine-learned potential, ±0.004 eV)

Cl (hydrogen chloride) and CC(=O)O (acetic acid), Cl···O

distance (Å): energy (eV)
2.74: -0.099
2.94: -0.257
3.14: -0.291
3.34: -0.273
3.54: -0.236
3.84: -0.177
4.14: -0.128
4.64: -0.075
5.14: -0.046
6.14: -0.020
7.14: -0.010
9.14: -0.003

COC=O (methyl formate) and Oc1ccccn1 (2-hydroxypyridine), O···H

1.48: -0.032
1.68: -0.216
1.88: -0.254
2.08: -0.234
2.28: -0.197
2.58: -0.140
2.88: -0.097
3.38: -0.052
3.88: -0.029
4.88: -0.010
5.88: -0.003
7.88: -0.001

C=CC(=C)O and CC(C)=O (acetone), H···O

1.43: -0.116
1.63: -0.328
1.83: -0.372
2.03: -0.348
2.23: -0.302
2.53: -0.229
2.83: -0.169
3.33: -0.102
3.83: -0.064
4.83: -0.029
5.83: -0.015
7.83: -0.006

O=C=CCO and C1CO1 (ethylene oxide), H···O

1.51: -0.122
1.71: -0.291
1.91: -0.328
2.11: -0.310
2.31: -0.272
2.61: -0.212
2.91: -0.161
3.41: -0.100
3.91: -0.062
4.91: -0.024
5.91: -0.009
7.91: -0.002